Vibrations (calculated, gas phase, harmonic):

**COC(=O)[C@H]1CC[C@H]2NCSCC[C@@H]2C1, C11H19NO2S**

Frequencies (harmonic, cm-1): 29, 40, 91, 110, 119, 158, 178, 190, 210, 226, 266, 270, 283, 333, 357, 371, 386, 473, 503, 516, 546, 588, 651, 694, 705, 748, 760, 786, 835, 871, 884, 903, 934, 958, 970, 1002, 1029, 1043, 1053, 1086, 1106, 1110, 1128, 1141, 1160, 1181, 1186, 1201, 1213, 1228, 1241, 1253, 1265, 1285, 1305, 1316, 1321, 1332, 1338, 1358, 1361, 1372, 1380, 1402, 1416, 1425, 1471, 1478, 1479, 1481, 1491, 1496, 1498, 1505, 1509, 1514, 1790, 2998, 3014, 3020, 3031, 3036, 3039, 3046, 3053, 3062, 3063, 3065, 3086, 3096, 3097, 3103, 3106, 3147, 3179, 3559
Zero-point energy: 782 kJ/mol
Entropy at 298.15 K (vibrations below 60 cm^-1 counted as 60): 507.2 J/(mol K)
Rotational constants (GHz): 1.482, 0.240, 0.218

**COC(=O)[C@H]1CC[C@@H]2NCSCC[C@@H]2C1, C11H19NO2S**

Frequencies (harmonic, cm-1): 24, 56, 65, 94, 140, 155, 168, 210, 227, 235, 263, 302, 311, 330, 337, 374, 417, 476, 502, 510, 582, 602, 626, 669, 708, 720, 755, 780, 822, 839, 904, 909, 933, 947, 964, 988, 1022, 1044, 1048, 1072, 1084, 1116, 1128, 1138, 1182, 1186, 1197, 1199, 1212, 1222, 1240, 1253, 1270, 1290, 1300, 1311, 1321, 1333, 1351, 1354, 1367, 1376, 1384, 1413, 1418, 1427, 1473, 1479, 1486, 1491, 1495, 1496, 1501, 1504, 1509, 1511, 1791, 2980, 3013, 3022, 3028, 3040, 3048, 3054, 3058, 3065, 3067, 3073, 3080, 3084, 3098, 3104, 3126, 3146, 3178, 3570
Zero-point energy: 782 kJ/mol
Entropy at 298.15 K (vibrations below 60 cm^-1 counted as 60): 507.5 J/(mol K)
Rotational constants (GHz): 1.283, 0.262, 0.236

**COC(=O)[C@H]1CC[C@H]2O[C@]2(SC)C[C@@H]1O, C10H16O4S**

Frequencies (harmonic, cm-1): 46, 52, 66, 112, 129, 133, 162, 165, 186, 216, 238, 248, 268, 303, 341, 360, 387, 412, 434, 476, 482, 518, 540, 550, 648, 720, 737, 742, 785, 858, 873, 912, 930, 943, 971, 981, 999, 1021, 1044, 1051, 1073, 1081, 1106, 1155, 1158, 1185, 1199, 1213, 1226, 1228, 1252, 1288, 1297, 1320, 1346, 1354, 1358, 1367, 1388, 1408, 1427, 1473, 1480, 1488, 1492, 1496, 1497, 1501, 1508, 1509, 1773, 3039, 3047, 3051, 3056, 3067, 3070, 3074, 3101, 3114, 3122, 3140, 3143, 3151, 3156, 3183, 3809
Zero-point energy: 676 kJ/mol
Entropy at 298.15 K (vibrations below 60 cm^-1 counted as 60): 521.0 J/(mol K)
Rotational constants (GHz): 1.063, 0.330, 0.303

**COC(=O)[C@H]1CC[C@@H]2O[C@]2(SC)C[C@H]1O, C10H16O4S**

Frequencies (harmonic, cm-1): 32, 53, 59, 108, 127, 143, 157, 169, 179, 195, 237, 254, 273, 296, 308, 362, 376, 419, 434, 485, 518, 546, 566, 602, 612, 707, 737, 787, 793, 820, 859, 907, 926, 944, 957, 979, 992, 1008, 1032, 1068, 1084, 1101, 1133, 1154, 1185, 1190, 1215, 1218, 1236, 1248, 1266, 1294, 1324, 1336, 1354, 1374, 1382, 1400, 1403, 1424, 1451, 1474, 1477, 1480, 1488, 1493, 1494, 1497, 1505, 1508, 1764, 3027, 3033, 3050, 3059, 3062, 3068, 3078, 3085, 3106, 3113, 3122, 3143, 3150, 3152, 3184, 3770
Zero-point energy: 677 kJ/mol
Entropy at 298.15 K (vibrations below 60 cm^-1 counted as 60): 522.4 J/(mol K)
Rotational constants (GHz): 0.940, 0.342, 0.312

**COC(=O)[C@H]1CC[C@H]2OCCCC[C@H]2C1, C12H20O3**

Frequencies (harmonic, cm-1): 25, 46, 90, 112, 143, 156, 160, 193, 256, 261, 282, 316, 322, 360, 393, 408, 420, 457, 492, 519, 585, 646, 714, 759, 801, 811, 827, 865, 880, 914, 925, 942, 951, 990, 993, 995, 1050, 1062, 1079, 1091, 1095, 1134, 1140, 1146, 1169, 1185, 1195, 1208, 1220, 1229, 1236, 1256, 1282, 1296, 1308, 1323, 1332, 1350, 1354, 1374, 1379, 1385, 1398, 1402, 1403, 1405, 1418, 1433, 1478, 1479, 1481, 1487, 1496, 1498, 1499, 1506, 1509, 1510, 1793, 2985, 2997, 3008, 3022, 3023, 3025, 3026, 3029, 3034, 3057, 3064, 3066, 3072, 3074, 3085, 3088, 3091, 3106, 3145, 3176
Zero-point energy: 821 kJ/mol
Entropy at 298.15 K (vibrations below 60 cm^-1 counted as 60): 493.9 J/(mol K)
Rotational constants (GHz): 1.294, 0.316, 0.285

**COC(=O)[C@H]1CC[C@H]2OCCCC[C@@H]2C1, C12H20O3**

Frequencies (harmonic, cm-1): 31, 58, 72, 121, 140, 160, 176, 207, 242, 270, 300, 332, 337, 358, 371, 386, 430, 484, 501, 530, 589, 592, 622, 776, 795, 810, 836, 854, 872, 904, 926, 950, 960, 987, 995, 1014, 1042, 1055, 1072, 1100, 1115, 1129, 1141, 1147, 1177, 1186, 1189, 1211, 1217, 1224, 1247, 1258, 1266, 1293, 1303, 1315, 1336, 1344, 1348, 1370, 1373, 1380, 1390, 1396, 1402, 1410, 1414, 1420, 1478, 1478, 1489, 1492, 1496, 1496, 1501, 1504, 1508, 1514, 1786, 2966, 2990, 2997, 3018, 3027, 3031, 3032, 3035, 3039, 3043, 3059, 3065, 3069, 3082, 3089, 3092, 3094, 3112, 3146, 3178
Zero-point energy: 820 kJ/mol
Entropy at 298.15 K (vibrations below 60 cm^-1 counted as 60): 492.9 J/(mol K)
Rotational constants (GHz): 1.242, 0.348, 0.323